Electron affinities of radicals (calculated, isolated molecules, 298.15 K, ±0.5 kcal/mol):

radical: anion; electron affinity (kcal/mol)
C=C[CH]C(=O)c1cccc(OC)c1: C=C[CH-]C(=O)c1cccc(OC)c1; 46.8
[CH2]C(=O)CC1CC(=O)OC1=O: [CH2-]C(=O)CC1CC(=O)OC1=O; 60.0
CC(=O)[CH]C1CC(=O)OC1=O: CC(=O)[CH-]C1CC(=O)OC1=O; 60.6
CC(=O)C[C]1CC(=O)OC1=O: CC(=O)C[C-]1CC(=O)OC1=O; 57.2
CC(=O)CC1[CH]C(=O)OC1=O: CC(=O)CC1[CH-]C(=O)OC1=O; 62.7
[CH2]C(=O)OC(C)CC[N+](=O)[O-]: [CH2-]C(=O)OC(C)CC[N+](=O)[O-]; 49.4
CC#CC1C=C(C[O])C1: CC#CC1C=C(C[O-])C1; 47.6